Computed positions (bohr), a relaxed molecule. Atoms in no particular order

atom x y z
H1 -3.300 1.550 -3.126
H2 -5.465 -0.822 -2.274
H3 2.863 -0.756 1.574
C4 0.004 -3.661 -2.946
N5 6.406 1.475 -3.425
C6 0.723 2.475 2.922
C7 2.684 4.186 1.613
C8 1.280 0.398 0.916
H9 4.559 3.924 2.418
H10 -0.996 -4.888 3.056
C11 4.609 1.975 -2.283
C12 -3.924 0.353 -1.568
H13 0.743 -2.491 -4.477
C14 -2.496 -3.693 2.300
H15 0.922 3.327 -2.024
H16 -4.022 -4.925 1.664
H17 -4.698 1.573 -0.097
C18 2.375 2.546 -0.788
H19 -1.182 3.232 2.728
H20 1.549 -4.848 -2.272
Si21 -1.305 -1.679 -0.341
H22 1.051 1.992 4.890
H23 -1.443 -4.897 -3.741
H24 -3.224 -2.537 3.844
H25 2.285 6.194 1.434

Bonds of each atom but hydrogen, with their lengths:
C4: H13 2.064, H20 2.062, Si21 3.525, H23 2.062
N5: C11 2.187
C6: C7 2.913, C8 2.941, H19 2.059, H22 2.053
C7: C6 2.913, H9 2.057, C18 2.924, H25 2.055
C8: H3 2.067, C6 2.941, C18 2.952, Si21 3.546
C11: N5 2.187, C18 2.748
C12: H1 2.061, H2 2.062, H17 2.062, Si21 3.535
C14: H10 2.061, H16 2.062, Si21 3.528, H24 2.062
C18: C7 2.924, C8 2.952, C11 2.748, H15 2.061
Si21: C4 3.525, C8 3.546, C12 3.535, C14 3.528

Triple bond: N5#C11

SMILES: C[Si](C)(C)[C@@H]1CC[C@H]1C#N

Atoms in the order of the SMILES: C12, Si21, C14, C4, C8, C6, C7, C18, C11, N5